Reaction energies (computed, gas phase, 298.15 K, ±0.7 kcal/mol):

reaction	type	ΔH (kcal/mol)
C=CC(N)C(=O)NCCl + hydrogen ([H][H]) ⇌ CCC(N)C(=O)NCCl	hydrogenation of the C=C bond	-31.2
C=CC(N)C(=O)NCCl + methane (C) ⇌ propene (C=CC) + NCC(=O)NCCl	exchange of groups with methane	4.1
C=CC(N)C(=O)NCN + hydrogen chloride (Cl) ⇌ CC(Cl)C(N)C(=O)NCN	addition of hydrogen chloride to the C=C bond	-19.4
C=CC(N)C(=O)NCN + chlorine (ClCl) ⇌ C=CC(N)(Cl)C(=O)NCN + hydrogen chloride (Cl)	chlorination of a saturated carbon	-30.3
C=CC(N)C(=O)NCN(C)C + water (O) ⇌ C=CC(N)C(=O)O + CN(C)CN	hydrolysis of the C(=O)-N bond	8.5
C=CC(N)C(=O)NCN(C)C + 1,3-butadiene (C=CC=C) ⇌ CN(C)CNC(=O)C(N)C1CC=CCC1	Diels-Alder reaction with 1,3-butadiene	-38.8
C=CC(N)C(=O)NCOC + hydrogen chloride (Cl) ⇌ COCNC(=O)C(N)CCCl	addition of hydrogen chloride to the C=C bond	-15.6
C=CC(N)C(=O)NCOC + 1,3-butadiene (C=CC=C) ⇌ COCNC(=O)C(N)C1CC=CCC1	Diels-Alder reaction with 1,3-butadiene	-39.4
C=CC(N)C(=O)NCS(C)(=O)=O + hydrogen chloride (Cl) ⇌ CC(Cl)C(N)C(=O)NCS(C)(=O)=O	addition of hydrogen chloride to the C=C bond	-18.2
C=CC(N)C(=O)NCS(C)(=O)=O + 1,3-butadiene (C=CC=C) ⇌ CS(=O)(=O)CNC(=O)C(N)C1CC=CCC1	Diels-Alder reaction with 1,3-butadiene	-40.3
C=CC(N)C(=O)NCSC + chlorine (ClCl) ⇌ C=CC(N)C(=O)NCSCCl + hydrogen chloride (Cl)	chlorination of a saturated carbon	-26.1
C=CC(N)C(=O)NCSC + 1,3-butadiene (C=CC=C) ⇌ CSCNC(=O)C(N)C1CC=CCC1	Diels-Alder reaction with 1,3-butadiene	-40.1
C=CC(N)C(=O)NC[N+](=O)[O-] + chlorine (ClCl) ⇌ C=CC(N)C(=O)NC(Cl)[N+](=O)[O-] + hydrogen chloride (Cl)	chlorination of a saturated carbon	-23.4
C=CC(N)C(=O)NC[N+](=O)[O-] + bromine (BrBr) ⇌ NC(C(=O)NC[N+](=O)[O-])C(Br)CBr	addition of bromine to the C=C bond	-28.4
C=CC(N)C(=O)NC[SiH3] + methane (C) ⇌ ethylene (C=C) + CC(N)C(=O)NC[SiH3]	exchange of groups with methane	3.9
C=CC(N)C(=O)NC[SiH3] + chlorine (ClCl) ⇌ C=CC(N)C(=O)NC([SiH3])Cl + hydrogen chloride (Cl)	chlorination of a saturated carbon	-30.0